Deprotonation enthalpy by substituent (calculated, gas phase, 298.15 K, from a machine-learned potential, ±2 kJ/mol):

substituent	molecule	product	deprotonation enthalpy (kJ/mol)
methylsulfonyl	COC(=O)OCS(C)(=O)=O	COC(=O)O[CH-]S(C)(=O)=O	1515
methoxycarbonyl	COC(=O)COC(=O)OC	COC(=O)[CH-]OC(=O)OC	1536
cyano	COC(=O)OCC#N	COC(=O)O[CH-]C#N	1525
nitro	COC(=O)OC[N+](=O)[O-]	COC(=O)O[CH-][N+](=O)[O-]	1474
carboxy	COC(=O)OCC(=O)O	COC(=O)O[CH-]C(=O)O	1520
formyl	COC(=O)OCC=O	COC(=O)O[CH-]C=O	1494
acetyl	COC(=O)OCC(C)=O	COC(=O)O[CH-]C(C)=O	1505
carbamoyl	COC(=O)OCC(N)=O	COC(=O)O[CH-]C(N)=O	1548
methylsulfinyl	COC(=O)OCS(C)=O	COC(=O)O[CH-]S(C)=O	1538